Calculated tautomers (isolated molecules, 298.15 K, from a machine-learned potential, ±0.016 eV)

{"tautomer_a": "OC(=CCl)NCC1CC1", "tautomer_b": "O=C(CCl)NCC1CC1", "delta_h_a_to_b_ev": -1.029, "delta_g_a_to_b_ev": -1.036}
{"tautomer_a": "OC(CCl)=NCC1CC1", "tautomer_b": "O=C(CCl)NCC1CC1", "delta_h_a_to_b_ev": -0.718, "delta_g_a_to_b_ev": -0.727}
{"tautomer_a": "OCCNC(O)=CCl", "tautomer_b": "O=C(CCl)NCCO", "delta_h_a_to_b_ev": -1.027, "delta_g_a_to_b_ev": -1.017}
{"tautomer_a": "OCCN=C(O)CCl", "tautomer_b": "O=C(CCl)NCCO", "delta_h_a_to_b_ev": -0.630, "delta_g_a_to_b_ev": -0.629}
{"tautomer_a": "OC(CCl)=NCF", "tautomer_b": "O=C(CCl)NCF", "delta_h_a_to_b_ev": -0.713, "delta_g_a_to_b_ev": -0.730}
{"tautomer_a": "OC(=CCl)NCF", "tautomer_b": "O=C(CCl)NCF", "delta_h_a_to_b_ev": -0.892, "delta_g_a_to_b_ev": -0.915}
{"tautomer_a": "OCNC(O)=CCl", "tautomer_b": "O=C(CCl)NCO", "delta_h_a_to_b_ev": -1.037, "delta_g_a_to_b_ev": -1.041}
{"tautomer_a": "OCN=C(O)CCl", "tautomer_b": "O=C(CCl)NCO", "delta_h_a_to_b_ev": -0.671, "delta_g_a_to_b_ev": -0.678}
{"tautomer_a": "OC(=CCl)NCS", "tautomer_b": "O=C(CCl)NCS", "delta_h_a_to_b_ev": -1.032, "delta_g_a_to_b_ev": -1.028}
{"tautomer_a": "OC(CCl)=NCS", "tautomer_b": "O=C(CCl)NCS", "delta_h_a_to_b_ev": -0.668, "delta_g_a_to_b_ev": -0.677}
{"tautomer_a": "[O-][N+](O)=CNC(O)=CCl", "tautomer_b": "O=C(CCl)NC[N+](=O)[O-]", "delta_h_a_to_b_ev": -1.398, "delta_g_a_to_b_ev": -1.380}
{"tautomer_a": "O=[N+]([O-])CN=C(O)CCl", "tautomer_b": "O=C(CCl)NC[N+](=O)[O-]", "delta_h_a_to_b_ev": -0.685, "delta_g_a_to_b_ev": -0.719}
{"tautomer_a": "O=[N+]([O-])CNC(O)=CCl", "tautomer_b": "O=C(CCl)NC[N+](=O)[O-]", "delta_h_a_to_b_ev": -0.932, "delta_g_a_to_b_ev": -0.951}
{"tautomer_a": "[O-][N+](O)=CN=C(O)CCl", "tautomer_b": "O=C(CCl)NC[N+](=O)[O-]", "delta_h_a_to_b_ev": -1.035, "delta_g_a_to_b_ev": -1.068}